**Computed vibrations (isolated molecules, harmonic)**

CCOc1cc([C@@H](N)C(F)(F)F)[nH]c1[C@@H](C(C)=O)N(C)CNN, C13H22F3N5O2:

Vibrational wavenumbers, cm⁻¹: 21, 28, 34, 45, 56, 62, 72, 77, 83, 93, 116, 125, 152, 173, 187, 197, 213, 233, 249, 262, 268, 276, 286, 289, 312, 333, 348, 362, 377, 402, 413, 436, 466, 486, 496, 529, 555, 572, 576, 632, 666, 685, 705, 726, 759, 768, 804, 818, 826, 831, 840, 880, 889, 908, 949, 961, 1006, 1018, 1033, 1044, 1069, 1096, 1104, 1111, 1133, 1146, 1149, 1172, 1182, 1186, 1190, 1195, 1204, 1213, 1227, 1268, 1278, 1298, 1300, 1307, 1321, 1323, 1358, 1375, 1385, 1395, 1400, 1405, 1431, 1434, 1467, 1468, 1478, 1483, 1493, 1496, 1501, 1510, 1518, 1526, 1528, 1535, 1553, 1652, 1674, 1693, 1765, 2973, 3000, 3011, 3022, 3041, 3050, 3052, 3052, 3079, 3083, 3112, 3120, 3132, 3136, 3161, 3258, 3411, 3452, 3484, 3520, 3552, 3584
Zero-point energy: 970.7 kJ/mol
Entropy at 298.15 K (vibrations below 60 cm^-1 counted as 60): 701.5 J/(mol K)
Rotational constants (GHz): 0.289, 0.198, 0.152

CC(=O)CC=C=CCS(C)(=O)=O, C8H12O3S:

Vibrational wavenumbers, cm⁻¹: 26, 37, 39, 73, 87, 131, 151, 176, 198, 243, 280, 304, 326, 356, 386, 457, 464, 515, 530, 554, 643, 689, 733, 790, 824, 838, 884, 907, 964, 974, 986, 998, 1054, 1074, 1153, 1165, 1188, 1193, 1219, 1265, 1317, 1351, 1355, 1374, 1398, 1439, 1458, 1460, 1462, 1462, 1473, 1487, 1781, 2028, 3036, 3044, 3061, 3064, 3096, 3114, 3137, 3162, 3166, 3170, 3173, 3183
Zero-point energy: 497.2 kJ/mol
Entropy at 298.15 K (vibrations below 60 cm^-1 counted as 60): 496.8 J/(mol K)
Rotational constants (GHz): 1.496, 0.433, 0.373

N[C@@H](O)Cc1nnc(C=O)c(C(F)(F)F)c1NO/C(=N/O)NO, C9H11F3N6O5:

Vibrational wavenumbers, cm⁻¹: 28, 35, 43, 50, 62, 89, 95, 104, 134, 148, 157, 166, 184, 191, 199, 210, 215, 240, 264, 269, 278, 328, 340, 354, 366, 379, 386, 405, 428, 441, 486, 518, 537, 551, 564, 578, 602, 622, 643, 666, 693, 716, 734, 759, 793, 813, 823, 836, 878, 911, 931, 963, 1004, 1032, 1058, 1074, 1090, 1102, 1104, 1146, 1167, 1187, 1199, 1206, 1226, 1306, 1326, 1333, 1349, 1353, 1387, 1392, 1406, 1415, 1430, 1448, 1458, 1466, 1483, 1499, 1576, 1603, 1673, 1748, 1773, 3002, 3041, 3074, 3135, 3373, 3511, 3568, 3613, 3806, 3824, 3860
Zero-point energy: 622.2 kJ/mol
Entropy at 298.15 K (vibrations below 60 cm^-1 counted as 60): 655.3 J/(mol K)
Rotational constants (GHz): 0.299, 0.254, 0.157

CC(=O)OC/C=C/C(=O)CO, C7H10O4:

Vibrational wavenumbers, cm⁻¹: 31, 46, 60, 68, 86, 155, 174, 180, 222, 248, 315, 405, 431, 432, 540, 563, 605, 648, 746, 781, 911, 945, 976, 993, 1018, 1024, 1046, 1074, 1094, 1132, 1165, 1256, 1271, 1280, 1298, 1316, 1349, 1402, 1425, 1462, 1481, 1489, 1492, 1495, 1700, 1754, 1809, 3002, 3032, 3049, 3067, 3086, 3142, 3169, 3184, 3196, 3715
Zero-point energy: 436.9 kJ/mol
Entropy at 298.15 K (vibrations below 60 cm^-1 counted as 60): 469.2 J/(mol K)
Rotational constants (GHz): 3.104, 0.372, 0.334

CC(=O)OC/C=C\C(=O)CO, C7H10O4:

Vibrational wavenumbers, cm⁻¹: 18, 48, 69, 84, 87, 131, 134, 252, 289, 332, 338, 370, 436, 440, 557, 562, 614, 668, 698, 751, 857, 899, 974, 1004, 1021, 1047, 1062, 1074, 1092, 1099, 1172, 1238, 1257, 1273, 1300, 1317, 1377, 1413, 1444, 1458, 1468, 1481, 1488, 1494, 1672, 1739, 1801, 3004, 3035, 3067, 3089, 3142, 3147, 3172, 3183, 3190, 3714
Zero-point energy: 437.5 kJ/mol
Entropy at 298.15 K (vibrations below 60 cm^-1 counted as 60): 461.3 J/(mol K)
Rotational constants (GHz): 4.015, 0.393, 0.384